# Calculated bond dissociation enthalpies of NC1C=C(B(O)O)C1 (gas phase, 298.15 K, ±1.9 kJ/mol)

bond: radicals formed | bond dissociation enthalpy (kJ/mol)
- C-N: [NH2] (amino radical) + OB(O)C1=C[CH]C1 | 315.0
- C-H: N[C]1C=C(B(O)O)C1 + [H] (hydrogen atom) | 328.8
- C-H: NC1[CH]C(B(O)O)=C1 + [H] (hydrogen atom) | 383.9
- N-H: [NH]C1C=C(B(O)O)C1 + [H] (hydrogen atom) | 419.8
- C-H: NC1[C]=C(B(O)O)C1 + [H] (hydrogen atom) | 454.7
- O-H: NC1C=C(B([O])O)C1 + [H] (hydrogen atom) | 486.7
- C-B: NC1C=[C]C1 + O[B]O | 489.9
- B-O: NC1C=C([B]O)C1 + [OH] (hydroxyl radical) | 629.7